**Calculated enthalpies of isomers of C10H11FOS (gas phase, 298.15 K, machine-learned potential, ±1 kJ/mol)**

isomer: enthalpy above the lowest of these (kJ/mol)
- C[S@@](=O)/C=C/c1cccc(CF)c1: 0.0
- C[S@@](=O)/C=C\c1cccc(CF)c1: 15.9